**Reaction energies (calculated, isolated molecules, 298.15 K, ±2 kJ/mol)**

reaction	type	heat of reaction (kJ/mol)
NC(=O)CBr + N (ammonia) ⇌ NCC(N)=O + Br (hydrogen bromide)	exchange of bromine for amino	8.7
NC(=O)CBr + C (methane) ⇌ CBr (bromomethane) + CC(N)=O (acetamide)	exchange of groups with methane	9.4
NC(=O)CBr + Cl (hydrogen chloride) ⇌ NC(=O)CCl + Br (hydrogen bromide)	exchange of bromine for chlorine	7.8
NC(=O)CBr + ClCl (chlorine) ⇌ NC(=O)C(Cl)Br + Cl (hydrogen chloride)	chlorination of a saturated carbon	-97.5
NC(=O)CC(F)F + ClCl (chlorine) ⇌ NC(=O)C(Cl)C(F)F + Cl (hydrogen chloride)	chlorination of a saturated carbon	-106.8
NC(=O)CC(F)F + O (water) ⇌ N (ammonia) + O=C(O)CC(F)F	hydrolysis of the C(=O)-N bond	6.7
NC(=O)CC(F)F + ClCl (chlorine) ⇌ NC(=O)CC(F)(F)Cl + Cl (hydrogen chloride)	chlorination of a saturated carbon	-119.3
NC(=O)CC(F)F + C (methane) ⇌ CCC(F)F + NC=O (formamide)	exchange of groups with methane	28.6
NC(=O)CC1CO1 + ClCl (chlorine) ⇌ NC(=O)CC1(Cl)CO1 + Cl (hydrogen chloride)	chlorination of a saturated carbon	-126.0
NC(=O)CC1CO1 + O (water) ⇌ N (ammonia) + O=C(O)CC1CO1 (carboxymethyloxirane)	hydrolysis of the C(=O)-N bond	11.4
NC(=O)CC1CO1 + ClCl (chlorine) ⇌ NC(=O)C(Cl)C1CO1 + Cl (hydrogen chloride)	chlorination of a saturated carbon	-109.9
NC(=O)CC1CO1 + O (water) ⇌ NC(=O)CC(O)CO	opening of the epoxide with water	-104.4
NC(=O)C[N+](=O)[O-] + ClCl (chlorine) ⇌ NC(=O)C(Cl)[N+](=O)[O-] + Cl (hydrogen chloride)	chlorination of a saturated carbon	-88.0
NC(=O)C[N+](=O)[O-] + 3 [H][H] (hydrogen) ⇌ NCC(N)=O + 2 O (water)	reduction of the nitro group with hydrogen	-451.1
NC(=O)C[N+](=O)[O-] + O (water) ⇌ N (ammonia) + O=C(O)C[N+](=O)[O-]	hydrolysis of the C(=O)-N bond	18.5
NC(=O)C[N+](=O)[O-] + C (methane) ⇌ CC[N+](=O)[O-] + NC=O (formamide)	exchange of groups with methane	19.7
NC(=O)Cc1cccs1 + O[N+](=O)[O-] (nitric acid) ⇌ NC(=O)Cc1sccc1[N+](=O)[O-] + O (water)	nitration of the aromatic ring with nitric acid	-124.9
NC(=O)Cc1cccs1 + O[N+](=O)[O-] (nitric acid) ⇌ NC(=O)Cc1ccc([N+](=O)[O-])s1 + O (water)	nitration of the aromatic ring with nitric acid	-107.5
NC(=O)Cc1cccs1 + ClCl (chlorine) ⇌ NC(=O)C(Cl)c1cccs1 + Cl (hydrogen chloride)	chlorination of a saturated carbon	-108.4
NC(=O)Cc1cccs1 + ClCl (chlorine) ⇌ NC(=O)Cc1cc(Cl)cs1 + Cl (hydrogen chloride)	chlorination of the aromatic ring	-114.5
C#CCC(=O)N(C)C + C (methane) ⇌ C#C (acetylene) + CCC(=O)N(C)C	exchange of groups with methane	22.6
C#CCC(=O)N(C)C + [H][H] (hydrogen) ⇌ C=CCC(=O)N(C)C	hydrogenation of the C#C bond to C=C	-170.3
C#CCC(=O)N(C)C + O (water) ⇌ C#CCC(=O)O (carboxymethylacetylene) + CNC (dimethylamine)	hydrolysis of the C(=O)-N bond	31.0
C#CCC(=O)N(C)C + ClCl (chlorine) ⇌ C#CCC(=O)N(C)CCl + Cl (hydrogen chloride)	chlorination of a saturated carbon	-130.4